## Computed bond dissociation enthalpies (isolated molecules, 298.15 K, from a machine-learned potential, ±0.02 eV)

### CCC(C)(CF)c1ccccc1

{"bond": "C-C", "radicals_formed": "methyl radical, [CH3] + [CH2]C(C)(CF)c1ccccc1", "bond_dissociation_enthalpy_ev": 3.884}
{"bond": "C-C", "radicals_formed": "ethyl radical, [CH2]C + C[C](CF)c1ccccc1", "bond_dissociation_enthalpy_ev": 3.313}
{"bond": "C-C", "radicals_formed": "CC[C](CF)c1ccccc1 + methyl radical, [CH3]", "bond_dissociation_enthalpy_ev": 3.364}
{"bond": "C-C", "radicals_formed": "CC[C](C)c1ccccc1 + [CH2]F", "bond_dissociation_enthalpy_ev": 3.384}
{"bond": "C-F", "radicals_formed": "[CH2]C(C)(CC)c1ccccc1 + fluorine atom, [F]", "bond_dissociation_enthalpy_ev": 4.940}
{"bond": "C-C", "radicals_formed": "CC[C](C)CF + phenyl radical, [c]1ccccc1", "bond_dissociation_enthalpy_ev": 4.282}
{"bond": "C-H", "radicals_formed": "[CH2]CC(C)(CF)c1ccccc1 + hydrogen atom, [H]", "bond_dissociation_enthalpy_ev": 4.379}
{"bond": "C-H", "radicals_formed": "C[CH]C(C)(CF)c1ccccc1 + hydrogen atom, [H]", "bond_dissociation_enthalpy_ev": 4.277}
{"bond": "C-H", "radicals_formed": "[CH2]C(CC)(CF)c1ccccc1 + hydrogen atom, [H]", "bond_dissociation_enthalpy_ev": 4.431}
{"bond": "C-H", "radicals_formed": "CCC(C)([CH]F)c1ccccc1 + hydrogen atom, [H]", "bond_dissociation_enthalpy_ev": 4.354}
{"bond": "C-H", "radicals_formed": "CCC(C)(CF)c1[c]cccc1 + hydrogen atom, [H]", "bond_dissociation_enthalpy_ev": 4.819}
{"bond": "C-H", "radicals_formed": "CCC(C)(CF)c1c[c]ccc1 + hydrogen atom, [H]", "bond_dissociation_enthalpy_ev": 4.877}
{"bond": "C-H", "radicals_formed": "CCC(C)(CF)c1cc[c]cc1 + hydrogen atom, [H]", "bond_dissociation_enthalpy_ev": 4.901}

### O=CC(CO)CCO

{"bond": "C-C", "radicals_formed": "formyl radical, [CH]=O + OC[CH]CCO", "bond_dissociation_enthalpy_ev": 3.619}
{"bond": "C-C", "radicals_formed": "O=C[CH]CCO + [CH2]O", "bond_dissociation_enthalpy_ev": 3.402}
{"bond": "C-O", "radicals_formed": "[CH2]C(C=O)CCO + hydroxyl radical, [OH]", "bond_dissociation_enthalpy_ev": 4.186}
{"bond": "C-C", "radicals_formed": "O=C[CH]CO + [CH2]CO", "bond_dissociation_enthalpy_ev": 3.595}
{"bond": "C-C", "radicals_formed": "[CH2]C(C=O)CO + [CH2]O", "bond_dissociation_enthalpy_ev": 3.812}
{"bond": "C-O", "radicals_formed": "[CH2]CC(C=O)CO + hydroxyl radical, [OH]", "bond_dissociation_enthalpy_ev": 4.155}
{"bond": "C-H", "radicals_formed": "O=[C]C(CO)CCO + hydrogen atom, [H]", "bond_dissociation_enthalpy_ev": 3.959}
{"bond": "C-H", "radicals_formed": "O=C[C](CO)CCO + hydrogen atom, [H]", "bond_dissociation_enthalpy_ev": 3.840}
{"bond": "C-H", "radicals_formed": "O=CC([CH]O)CCO + hydrogen atom, [H]", "bond_dissociation_enthalpy_ev": 4.121}
{"bond": "O-H", "radicals_formed": "[O]CC(C=O)CCO + hydrogen atom, [H]", "bond_dissociation_enthalpy_ev": 4.643}
{"bond": "C-H", "radicals_formed": "O=CC([CH]CO)CO + hydrogen atom, [H]", "bond_dissociation_enthalpy_ev": 4.307}
{"bond": "C-H", "radicals_formed": "O=CC(CO)C[CH]O + hydrogen atom, [H]", "bond_dissociation_enthalpy_ev": 4.179}
{"bond": "O-H", "radicals_formed": "[O]CCC(C=O)CO + hydrogen atom, [H]", "bond_dissociation_enthalpy_ev": 4.620}

### CN(C)C(N)C(=O)NCCl

{"bond": "C-N", "radicals_formed": "methyl radical, [CH3] + C[N]C(N)C(=O)NCCl", "bond_dissociation_enthalpy_ev": 3.496}
{"bond": "C-N", "radicals_formed": "C[N]C + N[CH]C(=O)NCCl", "bond_dissociation_enthalpy_ev": 2.926}
{"bond": "C-N", "radicals_formed": "CN(C)[CH]C(=O)NCCl + amino radical, [NH2]", "bond_dissociation_enthalpy_ev": 3.432}
{"bond": "C-C", "radicals_formed": "CN(C)[CH]N + O=[C]NCCl", "bond_dissociation_enthalpy_ev": 3.697}
{"bond": "C-N", "radicals_formed": "CN(C)C(N)[C]=O + [NH]CCl", "bond_dissociation_enthalpy_ev": 4.353}
{"bond": "C-N", "radicals_formed": "CN(C)C(N)C([NH])=O + [CH2]Cl", "bond_dissociation_enthalpy_ev": 4.265}
{"bond": "C-Cl", "radicals_formed": "[CH2]NC(=O)C(N)N(C)C + chlorine atom, [Cl]", "bond_dissociation_enthalpy_ev": 3.394}
{"bond": "C-H", "radicals_formed": "[CH2]N(C)C(N)C(=O)NCCl + hydrogen atom, [H]", "bond_dissociation_enthalpy_ev": 4.079}
{"bond": "C-H", "radicals_formed": "CN(C)[C](N)C(=O)NCCl + hydrogen atom, [H]", "bond_dissociation_enthalpy_ev": 3.582}
{"bond": "N-H", "radicals_formed": "CN(C)C([NH])C(=O)NCCl + hydrogen atom, [H]", "bond_dissociation_enthalpy_ev": 4.384}
{"bond": "N-H", "radicals_formed": "CN(C)C(N)C(=O)[N]CCl + hydrogen atom, [H]", "bond_dissociation_enthalpy_ev": 4.905}
{"bond": "C-H", "radicals_formed": "CN(C)C(N)C(=O)N[CH]Cl + hydrogen atom, [H]", "bond_dissociation_enthalpy_ev": 4.124}

### Cc1nc(N(C)C)co1

{"bond": "C-C", "radicals_formed": "methyl radical, [CH3] + CN(C)c1co[c]n1", "bond_dissociation_enthalpy_ev": 4.905}
{"bond": "C-N", "radicals_formed": "Cc1n[c]co1 + C[N]C", "bond_dissociation_enthalpy_ev": 4.478}
{"bond": "C-N", "radicals_formed": "C[N]c1coc(C)n1 + methyl radical, [CH3]", "bond_dissociation_enthalpy_ev": 2.971}
{"bond": "C-H", "radicals_formed": "[CH2]c1nc(N(C)C)co1 + hydrogen atom, [H]", "bond_dissociation_enthalpy_ev": 3.849}
{"bond": "C-H", "radicals_formed": "[CH2]N(C)c1coc(C)n1 + hydrogen atom, [H]", "bond_dissociation_enthalpy_ev": 3.995}
{"bond": "C-H", "radicals_formed": "Cc1nc(N(C)C)[c]o1 + hydrogen atom, [H]", "bond_dissociation_enthalpy_ev": 4.888}

### COc1ccc(C(=O)CC=O)cc1

{"bond": "C-O", "radicals_formed": "methyl radical, [CH3] + [O]c1ccc(C(=O)CC=O)cc1", "bond_dissociation_enthalpy_ev": 2.916}
{"bond": "C-O", "radicals_formed": "methoxy radical, C[O] + O=CCC(=O)c1cc[c]cc1", "bond_dissociation_enthalpy_ev": 4.485}
{"bond": "C-C", "radicals_formed": "COc1cc[c]cc1 + O=[C]CC=O", "bond_dissociation_enthalpy_ev": 4.394}
{"bond": "C-C", "radicals_formed": "COc1ccc([C]=O)cc1 + [CH2]C=O", "bond_dissociation_enthalpy_ev": 3.282}
{"bond": "C-C", "radicals_formed": "[CH2]C(=O)c1ccc(OC)cc1 + formyl radical, [CH]=O", "bond_dissociation_enthalpy_ev": 3.344}
{"bond": "C-H", "radicals_formed": "[CH2]Oc1ccc(C(=O)CC=O)cc1 + hydrogen atom, [H]", "bond_dissociation_enthalpy_ev": 4.266}
{"bond": "C-H", "radicals_formed": "COc1[c]cc(C(=O)CC=O)cc1 + hydrogen atom, [H]", "bond_dissociation_enthalpy_ev": 4.890}
{"bond": "C-H", "radicals_formed": "COc1c[c]c(C(=O)CC=O)cc1 + hydrogen atom, [H]", "bond_dissociation_enthalpy_ev": 4.856}
{"bond": "C-H", "radicals_formed": "COc1ccc(C(=O)[CH]C=O)cc1 + hydrogen atom, [H]", "bond_dissociation_enthalpy_ev": 3.910}
{"bond": "C-H", "radicals_formed": "COc1ccc(C(=O)C[C]=O)cc1 + hydrogen atom, [H]", "bond_dissociation_enthalpy_ev": 3.901}

### CC=CCF

{"bond": "C-C", "radicals_formed": "methyl radical, [CH3] + [CH]=CCF", "bond_dissociation_enthalpy_ev": 4.442}
{"bond": "C-C", "radicals_formed": "[CH]=CC + [CH2]F", "bond_dissociation_enthalpy_ev": 4.448}
{"bond": "C-F", "radicals_formed": "[CH2]C=CC + fluorine atom, [F]", "bond_dissociation_enthalpy_ev": 4.228}
{"bond": "C-H", "radicals_formed": "[CH2]C=CCF + hydrogen atom, [H]", "bond_dissociation_enthalpy_ev": 3.802}
{"bond": "C-H", "radicals_formed": "C[C]=CCF + hydrogen atom, [H]", "bond_dissociation_enthalpy_ev": 4.702}
{"bond": "C-H", "radicals_formed": "CC=[C]CF + hydrogen atom, [H]", "bond_dissociation_enthalpy_ev": 4.792}
{"bond": "C-H", "radicals_formed": "CC=C[CH]F + hydrogen atom, [H]", "bond_dissociation_enthalpy_ev": 3.672}

### CC(=O)Nc1ccc2c(N)c[nH]c2c1

{"bond": "C-C", "radicals_formed": "methyl radical, [CH3] + Nc1c[nH]c2cc(N[C]=O)ccc12", "bond_dissociation_enthalpy_ev": 3.798}
{"bond": "C-N", "radicals_formed": "acetyl radical, C[C]=O + [NH]c1ccc2c(N)c[nH]c2c1", "bond_dissociation_enthalpy_ev": 3.490}
{"bond": "C-N", "radicals_formed": "CC([NH])=O + Nc1c[nH]c2c[c]ccc12", "bond_dissociation_enthalpy_ev": 4.783}
{"bond": "C-N", "radicals_formed": "CC(=O)Nc1ccc2[c]c[nH]c2c1 + amino radical, [NH2]", "bond_dissociation_enthalpy_ev": 4.611}
{"bond": "C-H", "radicals_formed": "[CH2]C(=O)Nc1ccc2c(N)c[nH]c2c1 + hydrogen atom, [H]", "bond_dissociation_enthalpy_ev": 4.233}
{"bond": "N-H", "radicals_formed": "CC(=O)[N]c1ccc2c(N)c[nH]c2c1 + hydrogen atom, [H]", "bond_dissociation_enthalpy_ev": 4.013}
{"bond": "C-H", "radicals_formed": "CC(=O)Nc1[c]cc2c(N)c[nH]c2c1 + hydrogen atom, [H]", "bond_dissociation_enthalpy_ev": 4.914}
{"bond": "C-H", "radicals_formed": "CC(=O)Nc1c[c]c2c(N)c[nH]c2c1 + hydrogen atom, [H]", "bond_dissociation_enthalpy_ev": 4.903}
{"bond": "N-H", "radicals_formed": "CC(=O)Nc1ccc2c([NH])c[nH]c2c1 + hydrogen atom, [H]", "bond_dissociation_enthalpy_ev": 3.589}
{"bond": "C-H", "radicals_formed": "CC(=O)Nc1ccc2c(N)[c][nH]c2c1 + hydrogen atom, [H]", "bond_dissociation_enthalpy_ev": 4.785}
{"bond": "N-H", "radicals_formed": "CC(=O)Nc1ccc2c(c1)[N]C=C2N + hydrogen atom, [H]", "bond_dissociation_enthalpy_ev": 3.476}
{"bond": "C-H", "radicals_formed": "CC(=O)Nc1[c]c2[nH]cc(N)c2cc1 + hydrogen atom, [H]", "bond_dissociation_enthalpy_ev": 4.949}